## Bond dissociation enthalpies, calculated (isolated molecules, 298.15 K, ±0.5 kcal/mol)

### CCN1CCCCC1

| bond | radicals formed | bond dissociation enthalpy (kcal/mol) |
| --- | --- | --- |
| C-H | [CH2]CN1CCCCC1 + hydrogen atom, [H] | 101.0 |
| C-H | CCN1C[CH]CCC1 + hydrogen atom, [H] | 100.2 |
| C-H | CCN1CC[CH]CC1 + hydrogen atom, [H] | 99.3 |
| C-H | C[CH]N1CCCCC1 + hydrogen atom, [H] | 92.0 |
| C-H | CCN1[CH]CCCC1 + hydrogen atom, [H] | 92.0 |
| C-C | methyl radical, [CH3] + [CH2]N1CCCCC1 | 81.2 |
| C-N | ethyl radical, [CH2]C + C1CC[N]CC1 | 80.2 |

### CC(=O)NCC(C)CS

| bond | radicals formed | bond dissociation enthalpy (kcal/mol) |
| --- | --- | --- |
| N-H | CC(=O)[N]CC(C)CS + hydrogen atom, [H] | 107.3 |
| C-H | [CH2]C(CS)CNC(C)=O + hydrogen atom, [H] | 101.4 |
| C-H | [CH2]C(=O)NCC(C)CS + hydrogen atom, [H] | 98.5 |
| C-N | CC([NH])=O + [CH2]C(C)CS | 98.2 |
| C-N | acetyl radical, C[C]=O + CC(C[NH])CS | 97.5 |
| C-H | C[C](CS)CNC(C)=O + hydrogen atom, [H] | 95.8 |
| C-H | CC(=O)NCC(C)[CH]S + hydrogen atom, [H] | 95.3 |
| C-H | CC(=O)N[CH]C(C)CS + hydrogen atom, [H] | 95.0 |
| C-C | methyl radical, [CH3] + CC(CS)CN[C]=O | 88.9 |
| S-H | CC(=O)NCC(C)C[S] + hydrogen atom, [H] | 88.5 |
| C-C | CC(=O)NC[CH]CS + methyl radical, [CH3] | 88.1 |
| C-C | C[CH]CNC(C)=O + [CH2]S | 84.6 |
| C-C | [CH2]NC(C)=O + C[CH]CS | 82.9 |
| C-S | [CH2]C(C)CNC(C)=O + sulfanyl radical, [SH] | 76.7 |